Calculated positions (Å), relaxed molecules. Atoms in the order of the SMILES, hydrogens last

{"atoms": ["C", "O", "C", "O", "C", "C", "O", "C", "C", "C", "N", "H", "H", "H", "H", "H", "H", "H", "H", "H"],
 "positions": [[2.767, 0.942, -2.43], [2.295, 0.831, -1.077], [1.457, -0.176, -0.86], [1.101, -0.95, -1.724], [1.023, -0.271, 0.58], [-0.432, -0.629, 0.706], [-0.852, -1.714, 0.005], [-1.266, 0.034, 1.511], [-2.711, -0.345, 1.659], [-3.591, 0.816, 1.5], [-4.268, 1.745, 1.383], [3.441, 1.79, -2.43], [3.285, 0.032, -2.72], [1.93, 1.111, -3.102], [1.628, -1.064, 1.027], [1.238, 0.657, 1.098], [-0.272, -1.805, -0.768], [-0.888, 0.866, 2.085], [-2.908, -0.778, 2.642], [-2.974, -1.093, 0.914]]}

SMILES: COC(=O)C/C(O)=C/CC#N

---

{"atoms": ["C", "C", "O", "C", "C", "O", "C", "N", "C", "Br", "H", "H", "H", "H", "H", "H", "H", "H"],
 "positions": [[2.527, -0.684, -0.86], [1.054, -0.433, -0.983], [0.507, -0.313, -2.061], [0.271, -0.354, 0.312], [-1.081, 0.345, 0.161], [-1.898, -0.28, -0.788], [-0.831, 1.767, -0.211], [-0.617, 2.876, -0.461], [-1.859, 0.404, 1.472], [-2.2, -1.35, 2.211], [3.001, 0.205, -0.444], [2.95, -0.903, -1.834], [2.715, -1.505, -0.168], [0.873, 0.138, 1.079], [0.089, -1.377, 0.651], [-1.363, -0.358, -1.592], [-2.827, 0.859, 1.292], [-1.311, 0.963, 2.224]]}

SMILES: CC(=O)C[C@](O)(C#N)CBr